One bond to hydrogen stretched or pressed: calculated positions (Å) and forces (kJ/mol/Å, ±0.9); atoms in the order of the SMILES, hydrogens last

molecule                  bond    relaxed length (Å)  length (Å)  force on H, away from its neighbour (kJ/mol/Å)  energy above the relaxed shape (kJ/mol)
CP(C)[C@H]1CCC=C[C@@H]1O  C3–H16  1.091               0.960       610.1                                           35.0

CP(C)[C@H]1CCC=C[C@@H]1O:

Positions:
C1 0.028 -0.787 -2.484
P2 1.358 -0.445 -1.267
C3 1.862 1.230 -1.816
C4 0.395 -0.030 0.261
C5 -0.912 0.736 0.079
C6 -1.456 1.190 1.431
C7 -1.396 0.088 2.449
C8 -0.700 -1.035 2.271
C9 0.124 -1.313 1.050
O10 1.325 -1.925 1.499
H11 0.488 -1.010 -3.446
H12 -0.657 0.053 -2.608
H13 -0.539 -1.667 -2.177
H14 2.354 1.155 -2.784
H15 2.579 1.643 -1.107
H16 1.118 1.832 -1.895
H17 1.081 0.566 0.875
H18 -0.776 1.597 -0.577
H19 -1.645 0.082 -0.399
H20 -0.886 2.049 1.796
H21 -2.487 1.533 1.325
H22 -1.946 0.228 3.372
H23 -0.686 -1.806 3.031
H24 -0.422 -2.018 0.405
H25 1.895 -2.027 0.730

Forces:
C1 -4.7 2.1 -0.4
P2 7.1 -8.1 1.8
C3 458.3 -357.0 48.3
C4 0.5 -0.4 -0.5
C5 2.0 0.6 2.6
C6 -2.2 -2.3 0.1
C7 -0.9 1.4 -0.3
C8 0.6 -2.9 2.5
C9 1.2 1.8 0.1
O10 -0.3 0.6 -0.3
H11 -0.1 -0.3 -0.1
H12 0.5 -2.5 -0.3
H13 1.4 1.9 -0.5
H14 8.0 -7.0 1.4
H15 6.2 -8.0 -1.4
H16 -477.2 377.1 -48.0
H17 0.3 0.5 0.2
H18 0.4 1.2 -1.5
H19 -1.1 -0.4 -0.7
H20 1.0 1.1 0.3
H21 -0.3 0.9 -0.3
H22 0.2 0.2 -0.5
H23 -0.3 1.5 -1.5
H24 -0.3 -1.3 -0.9
H25 -0.2 -0.5 0.0